# Computed geometry and vibrations (isolated molecules, Å, at the energy minimum)

## Cc1ccc(/C=C\c2cccc(Br)c2)cc1, C15H13Br

Frequencies (harmonic, cm-1): 20, 25, 32, 50, 89, 144, 167, 180, 236, 274, 312, 326, 347, 411, 420, 448, 462, 499, 517, 585, 648, 671, 678, 705, 723, 755, 767, 803, 831, 842, 854, 897, 915, 931, 968, 988, 988, 992, 1009, 1013, 1040, 1064, 1095, 1114, 1132, 1172, 1185, 1203, 1230, 1245, 1254, 1294, 1321, 1334, 1343, 1417, 1431, 1444, 1452, 1496, 1500, 1508, 1553, 1607, 1612, 1638, 1662, 1682, 3038, 3104, 3127, 3142, 3162, 3168, 3171, 3180, 3184, 3194, 3198, 3209, 3215
Zero-point energy: 145.3 kcal/mol
Entropy at 298.15 K (vibrations below 60 cm^-1 counted as 60): 512.3 J/(mol K)
Rotational constants (GHz): 0.518, 0.276, 0.201

29
Cc1ccc(/C=C\c2cccc(Br)c2)cc1 C15H13Br
H 1.400 3.192 -3.364
Br -3.924 0.360 0.063
C 1.165 3.545 -2.361
C -2.766 -1.095 0.404
H 1.834 4.368 -2.121
C -1.087 -3.214 0.938
H -2.657 -4.454 0.166
C 1.286 2.436 -1.355
H 2.443 -0.682 2.167
H -1.219 0.166 1.179
C 1.439 0.355 0.548
C 0.954 0.113 -0.741
C -2.339 -3.444 0.382
H 0.147 3.937 -2.381
H -0.431 -4.046 1.156
C 1.793 2.670 -0.079
C 0.880 1.138 -1.673
C 0.675 -1.702 1.811
H 0.640 -0.885 -1.014
C -3.193 -2.383 0.105
H 2.282 1.846 1.839
H -4.171 -2.548 -0.322
C -0.653 -1.914 1.211
H 0.505 0.927 -2.666
H 2.130 3.664 0.186
C -1.519 -0.846 0.952
C 1.878 1.644 0.855
H 0.966 -2.439 2.551
C 1.544 -0.709 1.561

## CC(C)(C)[C@@H]1C(=O)N[C@@H]1C(C)(C)C, C11H21NO

Frequencies (harmonic, cm-1): 72, 96, 122, 155, 166, 178, 215, 224, 242, 256, 278, 287, 298, 306, 316, 336, 357, 383, 402, 421, 441, 447, 524, 572, 605, 674, 687, 810, 818, 851, 918, 946, 948, 958, 960, 962, 967, 969, 1029, 1047, 1056, 1056, 1068, 1107, 1181, 1207, 1226, 1238, 1252, 1265, 1295, 1299, 1320, 1363, 1382, 1397, 1400, 1403, 1406, 1416, 1433, 1439, 1485, 1488, 1495, 1496, 1500, 1500, 1507, 1514, 1517, 1521, 1529, 1535, 1838, 2990, 3024, 3025, 3029, 3034, 3040, 3043, 3056, 3096, 3100, 3101, 3103, 3105, 3109, 3110, 3123, 3128, 3137, 3147, 3165, 3591
Zero-point energy: 192.5 kcal/mol
Entropy at 298.15 K (vibrations below 60 cm^-1 counted as 60): 489.7 J/(mol K)
Rotational constants (GHz): 1.105, 0.651, 0.505

34
CC(C)(C)[C@@H]1C(=O)N[C@@H]1C(C)(C)C C11H21NO
C -0.580 -1.369 1.582
C 0.091 1.036 -0.755
H 0.473 -1.517 1.359
C -2.888 -1.204 0.718
C 1.577 0.801 -0.422
H -3.535 -0.991 -0.135
C 2.335 1.885 -1.201
O -0.332 3.379 0.129
H 1.781 -0.733 -1.945
C 1.897 0.995 1.061
H -2.475 1.721 0.787
C -1.217 0.240 -0.334
H 2.963 0.829 1.224
H -1.805 -2.107 -1.570
H -0.676 -0.535 2.277
H -0.938 -2.270 2.084
H -0.114 -2.192 -1.077
H -3.128 -2.203 1.082
H 1.673 -1.377 -0.303
C -1.139 -2.219 -0.713
H 2.229 1.735 -2.277
H 1.351 0.310 1.702
H 3.397 1.843 -0.956
N -1.561 1.407 0.500
C -0.560 2.203 0.003
H -1.852 0.214 -1.227
H 1.666 2.013 1.373
H -3.120 -0.496 1.516
H 1.959 2.876 -0.950
C 2.066 -0.561 -0.905
H 3.154 -0.601 -0.845
C -1.407 -1.130 0.325
H 0.032 1.219 -1.830
H -1.318 -3.202 -0.277

## Oc1cc(Sc2cnns2)c(Cl)c(Cl)c1CNCC(F)F, C11H9Cl2F2N3OS2

Frequencies (harmonic, cm-1): 16, 22, 26, 33, 41, 43, 83, 90, 122, 167, 182, 185, 223, 231, 241, 258, 275, 305, 345, 350, 369, 391, 428, 433, 449, 488, 515, 535, 564, 578, 588, 599, 637, 645, 687, 737, 741, 761, 842, 852, 865, 878, 890, 900, 944, 959, 1014, 1056, 1074, 1121, 1125, 1138, 1155, 1166, 1179, 1201, 1257, 1260, 1276, 1293, 1300, 1304, 1351, 1368, 1399, 1405, 1452, 1463, 1470, 1486, 1499, 1502, 1507, 1600, 1646, 3019, 3041, 3091, 3098, 3113, 3212, 3244, 3338, 3534
Zero-point energy: 124.8 kcal/mol
Entropy at 298.15 K (vibrations below 60 cm^-1 counted as 60): 620.9 J/(mol K)
Rotational constants (GHz): 0.493, 0.103, 0.097

30
Oc1cc(Sc2cnns2)c(Cl)c(Cl)c1CNCC(F)F C11H9Cl2F2N3OS2
O -1.775 1.033 -1.162
N -0.877 -1.377 6.408
Cl 1.861 -2.410 -0.149
S -1.576 -1.353 4.041
H -1.493 0.762 -2.065
H 0.400 0.306 6.463
C 0.953 0.613 -3.273
C -0.858 0.986 0.995
N -1.602 -2.045 5.583
H 0.647 -1.832 -2.269
C -0.896 0.482 -0.301
C 0.735 1.740 -4.244
C 0.020 0.457 1.930
C -0.190 -1.165 -2.066
C -0.248 -0.303 5.855
F 0.322 1.230 -5.439
H -1.108 -1.755 -2.118
F 1.904 2.385 -4.462
C 0.820 -1.099 0.275
N -0.301 -0.101 -3.075
H -1.527 1.789 1.267
H -0.592 -0.509 -3.955
Cl 1.999 -1.226 2.708
C -0.065 -0.584 -0.679
H 1.757 -0.024 -3.656
C 0.885 -0.585 1.571
H 1.276 1.037 -2.322
H -0.011 2.463 -3.916
C -0.516 -0.118 4.521
S 0.055 1.201 3.535

## CC#CC/N=C(\CNC(C)=O)OC, C9H14N2O2

Frequencies (harmonic, cm-1): 13, 38, 41, 59, 77, 89, 107, 170, 184, 185, 216, 232, 265, 295, 321, 343, 372, 416, 448, 477, 517, 583, 628, 656, 726, 775, 835, 892, 1003, 1010, 1031, 1055, 1059, 1059, 1085, 1092, 1141, 1170, 1186, 1227, 1251, 1266, 1285, 1321, 1377, 1399, 1409, 1419, 1478, 1479, 1490, 1491, 1493, 1493, 1496, 1509, 1520, 1558, 1732, 1748, 2317, 3029, 3044, 3057, 3058, 3078, 3084, 3114, 3122, 3132, 3138, 3143, 3149, 3170, 3654
Zero-point energy: 140.9 kcal/mol
Entropy at 298.15 K (vibrations below 60 cm^-1 counted as 60): 525.9 J/(mol K)
Rotational constants (GHz): 0.964, 0.566, 0.422

27
CC#CC/N=C(\CNC(C)=O)OC C9H14N2O2
N -0.057 -0.235 -1.912
H -4.000 -0.152 2.006
C 0.414 -0.365 2.960
H -3.766 1.406 1.218
O 1.753 1.046 -2.412
C -2.347 -0.065 0.703
H 0.336 0.720 2.990
C 1.022 1.490 -3.554
H -2.704 0.917 2.538
H 2.162 -1.340 -0.474
C -3.250 0.559 1.666
C 1.082 -0.876 1.711
H 0.092 1.965 -3.250
H 0.978 -0.712 3.822
N 1.435 0.076 0.803
C -1.603 -0.588 -0.090
C 1.119 0.143 -1.635
H 0.015 -1.851 -0.502
H 0.785 0.650 -4.203
C -0.696 -1.225 -1.049
H 1.673 2.196 -4.057
H -0.583 -0.798 3.007
C 2.010 -0.262 -0.479
H 2.974 0.225 -0.610
H 1.140 1.021 0.965
O 1.294 -2.062 1.529
H -1.278 -1.883 -1.692

## OCC/C=C/C=C\C=C\[SiH3], C8H14OSi

Frequencies (harmonic, cm-1): 25, 65, 73, 80, 133, 146, 169, 182, 212, 280, 321, 341, 380, 426, 463, 517, 596, 649, 684, 768, 823, 838, 862, 882, 924, 948, 954, 968, 975, 994, 1007, 1025, 1046, 1092, 1122, 1162, 1202, 1219, 1240, 1278, 1309, 1320, 1358, 1360, 1382, 1428, 1442, 1480, 1520, 1601, 1656, 1692, 2244, 2248, 2252, 3006, 3037, 3093, 3110, 3119, 3130, 3145, 3153, 3166, 3173, 3809
Zero-point energy: 123.4 kcal/mol
Entropy at 298.15 K (vibrations below 60 cm^-1 counted as 60): 471.4 J/(mol K)
Rotational constants (GHz): 2.114, 0.327, 0.301

24
OCC/C=C/C=C\C=C\[SiH3] C8H14OSi
H 2.010 -2.549 -2.491
H -1.835 5.446 0.608
H -0.362 1.767 0.302
C -0.062 -0.803 -0.645
C 0.466 -1.928 -1.155
H 0.584 0.057 -0.518
C -1.420 1.676 0.525
C -2.068 2.739 1.041
H 0.199 4.220 1.014
H -1.326 4.705 2.816
H 2.411 -1.133 -1.512
C -1.458 -0.688 -0.270
C -2.059 0.404 0.247
H -3.115 0.344 0.483
H 3.648 -3.145 -0.763
C 1.909 -2.101 -1.500
O 2.621 -2.433 0.809
C 2.606 -3.003 -0.485
H -3.127 2.621 1.256
H 1.718 -2.189 1.029
H -0.179 -2.794 -1.282
Si -1.224 4.350 1.386
H 2.124 -3.987 -0.471
H -2.061 -1.576 -0.425